**Heats of reaction (calculated, gas phase, 298.15 K, ±0.9 kcal/mol)**

reaction: ΔH (kcal/mol)
- CC(CCc1nsc(Cl)n1)c1ccccc1 + hydrogen chloride, Cl = CC(CCc1ncsn1)c1ccccc1 + chlorine, ClCl: 27.0